**Conformers of CS(=O)(=O)[C@@H]1C[C@@](Br)(NO)[C@H]1[C@@H](N)CN (computed, isolated molecules, atoms numbered as in the SMILES, hydrogens last, ±0.1 kcal/mol)**

conformer: shape | energy above the lowest (kcal/mol)
1: C1-S2-C5-C6 -61°; C6-C7-N9-O10 -72°; C7-N9-O10-H23 130°; C7-C11-C12-N13 171°; C11-C12-N13-H26 62°; hydrogen bond N9-H···N15 2.07 Å; hydrogen bond N13-H···O4 2.26 Å | 0.00
2: C1-S2-C5-C6 64°; C6-C7-N9-O10 170°; C7-N9-O10-H23 -93°; C7-C11-C12-N13 62°; C11-C12-N13-H26 56°; hydrogen bond O10-H···N13 1.84 Å | 0.19
3: C1-S2-C5-C6 73°; C6-C7-N9-O10 -72°; C7-N9-O10-H23 125°; C7-C11-C12-N13 175°; C11-C12-N13-H26 -179°; hydrogen bond N9-H···N15 2.09 Å; hydrogen bond N13-H···O4 2.17 Å | 0.50
4: C1-S2-C5-C6 -69°; C6-C7-N9-O10 175°; C7-N9-O10-H23 50°; C7-C11-C12-N13 67°; C11-C12-N13-H26 -78° | 1.00
5: C1-S2-C5-C6 -63°; C6-C7-N9-O10 51°; C7-N9-O10-H23 71°; C7-C11-C12-N13 64°; C11-C12-N13-H26 -149°; hydrogen bond O10-H···N13 1.76 Å; hydrogen bond N13-H···N15 2.15 Å; hydrogen bond N15-H···O4 1.99 Å | 1.45